Bond dissociation enthalpies (computed, isolated molecules, 298.15 K, some bonds left out, machine-learned potential, ±2 kJ/mol)

**Nc1c(C=O)n[nH]c1O**

bond: radicals formed, bond dissociation enthalpy (kJ/mol)
- C-N: [NH2] + O=Cc1[c]c(O)[nH]n1, 466.0
- C-C: Nc1[c]n[nH]c1O + [CH]=O, 436.8
- C-O: Nc1[c][nH]nc1C=O + [OH], 465.7
- N-H: [NH]c1c(C=O)n[nH]c1O + [H], 352.7
- C-H: Nc1c([C]=O)n[nH]c1O + [H], 385.7
- N-H: NC1=C(O)[N]N=C1C=O + [H], 342.0
- O-H: Nc1c(C=O)n[nH]c1[O] + [H], 269.3

**COC(=O)c1cc(C)on1**

- C-O: [CH3] + Cc1cc(C([O])=O)no1, 374.3
- C-O: C[O] + Cc1cc([C]=O)no1, 421.3
- C-C: CO[C]=O + Cc1c[c]no1, 451.7
- C-C: COC(=O)c1c[c]on1 + [CH3], 475.1
- C-H: [CH2]OC(=O)c1cc(C)on1 + [H], 416.2
- C-H: COC(=O)c1[c]c(C)on1 + [H], 513.4
- C-H: [CH2]c1cc(C(=O)OC)no1 + [H], 378.3

**CC(O)NC(=O)c1ccccc1**

- C-C: [CH3] + O=C(N[CH]O)c1ccccc1, 359.6
- C-O: C[CH]NC(=O)c1ccccc1 + [OH], 398.8
- C-N: C[CH]O + [NH]C(=O)c1ccccc1, 409.4
- C-N: CC([NH])O + O=[C]c1ccccc1, 411.9
- C-C: CC(O)N[C]=O + [c]1ccccc1, 429.4
- C-H: [CH2]C(O)NC(=O)c1ccccc1 + [H], 433.0
- C-H: C[C](O)NC(=O)c1ccccc1 + [H], 384.5
- O-H: CC([O])NC(=O)c1ccccc1 + [H], 454.3
- N-H: CC(O)[N]C(=O)c1ccccc1 + [H], 454.0
- C-H: CC(O)NC(=O)c1[c]cccc1 + [H], 464.9
- C-H: CC(O)NC(=O)c1c[c]ccc1 + [H], 472.4
- C-H: CC(O)NC(=O)c1cc[c]cc1 + [H], 474.9

**O=CC1CNCOC1**

- C-C: [CH]=O + [CH]1CNCOC1, 354.5
- C-H: O=[C]C1CNCOC1 + [H], 375.1
- C-H: O=C[C]1CNCOC1 + [H], 379.6
- N-H: O=CC1C[N]COC1 + [H], 420.9
- C-H: O=CC1CN[CH]OC1 + [H], 407.2
- C-H: O=CC1[CH]OCNC1 + [H], 397.4